Acidities, calculated (gas phase, 298.15 K, ±0.02 eV):

CCC(=O)N(C)CS(C)(=O)=O:

ion formed                   atom  deprotonation enthalpy (eV)
CCC(=O)N(C)[CH-]S(C)(=O)=O   C     15.472
[CH2-]S(=O)(=O)CN(C)C(=O)CC  C     15.560

C=Cc1ccn[nH]1:

ion formed     atom  deprotonation enthalpy (eV)
C=Cc1ccn[n-]1  N     15.132

C=CC1CC1CC(=O)O:

ion formed           atom  deprotonation enthalpy (eV)
C=CC1CC1CC(=O)[O-]   O     14.908
C=CC1CC1[CH-]C(=O)O  C     15.799

CCCC(CC(C)=O)c1c(NC(C)=O)nsc1OC(F)(F)F:

ion formed                                   atom  deprotonation enthalpy (eV)
CCCC(CC(C)=O)c1c([N-]C(C)=O)nsc1OC(F)(F)F    N     14.417
CCCC([CH-]C(C)=O)c1c(NC(C)=O)nsc1OC(F)(F)F   C     14.738
[CH2-]C(=O)CC(CCC)c1c(NC(C)=O)nsc1OC(F)(F)F  C     14.974
[CH2-]C(=O)Nc1nsc(OC(F)(F)F)c1C(CCC)CC(C)=O  C     15.508

C=C(C)c1ccc(CC#N)s1:

ion formed               atom  deprotonation enthalpy (eV)
C=C(C)c1ccc([CH-]C#N)s1  C     14.898

Cc1cccc(C(=O)NC[N+](=O)[O-])c1:

ion formed                          atom  deprotonation enthalpy (eV)
Cc1cccc(C(=O)[N-]C[N+](=O)[O-])c1   N     14.709
Cc1cccc(C(=O)N[CH-][N+](=O)[O-])c1  C     14.849

C=NOC(=O)COC:

ion formed        atom  deprotonation enthalpy (eV)
C=NOC(=O)[CH-]OC  C     15.843

ONc1ccc[nH]1:

ion formed       atom  deprotonation enthalpy (eV)
ONc1ccc[n-]1     N     15.127
[O-]Nc1ccc[nH]1  O     15.706
O[N-]c1ccc[nH]1  N     15.801